# Calculated reaction thermochemistry (gas phase, 298.15 K, ±2 to 4 kJ/mol)

| reaction | reaction enthalpy (kJ/mol) |
| --- | --- |
| CCCCC#CCC(C)C → CC(C)CC#CCC1CC1 + hydrogen, [H][H] | 151.5 |
| CC(C)CC#CCC1CC1Cl + hydrogen chloride, Cl → CC(C)CC#CCC1CC1 + chlorine, ClCl | 115.8 |
| propane, CCC + CCC#CCC1CC1 → CC(C)CC#CCC1CC1 + methane, C | -22.8 |
| CC(C)CC=CCC1CC1 → CC(C)CC#CCC1CC1 + hydrogen, [H][H] | 158.5 |
| O=[N+]([O-])c1coc([N+](=O)[O-])c1F + water, O → O=[N+]([O-])c1cocc1F + nitric acid, O[N+](=O)[O-] | 79.8 |
| O=[N+]([O-])c1c(F)coc1Cl + hydrogen chloride, Cl → O=[N+]([O-])c1cocc1F + chlorine, ClCl | 98.3 |
| O=[N+]([O-])c1coc(Cl)c1F + hydrogen chloride, Cl → O=[N+]([O-])c1cocc1F + chlorine, ClCl | 101.2 |
| O=[N+]([O-])c1occ(F)c1[N+](=O)[O-] + water, O → O=[N+]([O-])c1cocc1F + nitric acid, O[N+](=O)[O-] | 61.6 |
| CC(O)=C=O + COC(F)(F)F → O=C=C(O)COC(F)(F)F + methane, C | -18.8 |
| CCOC(F)(F)F + O=C=CO → O=C=C(O)COC(F)(F)F + methane, C | -18.8 |
| O=C=C(O)C(Cl)OC(F)(F)F + hydrogen chloride, Cl → O=C=C(O)COC(F)(F)F + chlorine, ClCl | 105.9 |
| CCCOC=O + CCNC(C)=O → CCCOC(=O)CNC(C)=O + methane, C | -39.8 |
| acetic acid, CC(=O)O + CCCOC(=O)CN → CCCOC(=O)CNC(C)=O + water, O | -23.8 |
| CC(=O)NCC(=O)O + 1-propanol, CCCO → CCCOC(=O)CNC(C)=O + water, O | -22.2 |
| CCC(Cl)OC(=O)CNC(C)=O + hydrogen chloride, Cl → CCCOC(=O)CNC(C)=O + chlorine, ClCl | 125.1 |
| CC(=O)NC(N)C(=O)NCNC(=O)CCl + hydrogen chloride, Cl → CC(=O)NCNC(=O)C(N)NC(C)=O + chlorine, ClCl | 112.7 |
| CC(=O)NC(C)N + CC(=O)NCNC=O → CC(=O)NCNC(=O)C(N)NC(C)=O + methane, C | -43.8 |
| CC(=O)NC(N)C(=O)NCN + acetic acid, CC(=O)O → CC(=O)NCNC(=O)C(N)NC(C)=O + water, O | -16.7 |
| N#CC(O)C(O)CCl + hydrogen chloride, Cl → CC(O)C(O)C#N + chlorine, ClCl | 110.2 |
| 2-propanol, CC(C)O + N#CCO → CC(O)C(O)C#N + methane, C | -35.6 |
| CC(=O)C(O)C#N + hydrogen, [H][H] → CC(O)C(O)C#N | -71.9 |
| CC(O)C#N + ethanol, CCO → CC(O)C(O)C#N + methane, C | -34.6 |
| CC(=NO)c1ccc2cccc(C(C)(C)C)c2c1 + water, O → CC(=O)c1ccc2cccc(C(C)(C)C)c2c1 + hydroxylamine, NO | 42.1 |
| CC(O)c1ccc2cccc(C(C)(C)C)c2c1 → CC(=O)c1ccc2cccc(C(C)(C)C)c2c1 + hydrogen, [H][H] | 49.2 |
| CC(=O)c1ccc2cc(Cl)cc(C(C)(C)C)c2c1 + hydrogen chloride, Cl → CC(=O)c1ccc2cccc(C(C)(C)C)c2c1 + chlorine, ClCl | 124.7 |
| CC(=O)c1ccc2cc([N+](=O)[O-])cc(C(C)(C)C)c2c1 + water, O → CC(=O)c1ccc2cccc(C(C)(C)C)c2c1 + nitric acid, O[N+](=O)[O-] | 128.7 |
| CN(C)c1ccncc1Cc1ccc(Cl)cc1 + hydrogen chloride, Cl → CN(C)c1ccncc1Cc1ccccc1 + chlorine, ClCl | 123.1 |
| CN(C)c1ccnc([N+](=O)[O-])c1Cc1ccccc1 + water, O → CN(C)c1ccncc1Cc1ccccc1 + nitric acid, O[N+](=O)[O-] | 116.7 |
| toluene, Cc1ccccc1 + Cc1cnccc1N(C)C → CN(C)c1ccncc1Cc1ccccc1 + methane, C | -10.8 |
| CN(C)c1c(Cc2ccccc2)cncc1[N+](=O)[O-] + water, O → CN(C)c1ccncc1Cc1ccccc1 + nitric acid, O[N+](=O)[O-] | 102.1 |
| ethane, CC + CS(=O)(=O)C=CC(F)F → CC(=CC(F)F)S(C)(=O)=O + methane, C | -23.3 |
| CC(Br)(CC(F)F)S(C)(=O)=O → CC(=CC(F)F)S(C)(=O)=O + hydrogen bromide, Br | 74.7 |
| CC=C(C)S(C)(=O)=O + FCF → CC(=CC(F)F)S(C)(=O)=O + methane, C | -12.1 |
| CC(Br)(C(Br)C(F)F)S(C)(=O)=O → CC(=CC(F)F)S(C)(=O)=O + bromine, BrBr | 87.2 |
| CC(Cl)COCOCS(C)(=O)=O → C=CCOCOCS(C)(=O)=O + hydrogen chloride, Cl | 73.2 |
| C=CCOC(Cl)OCS(C)(=O)=O + hydrogen chloride, Cl → C=CCOCOCS(C)(=O)=O + chlorine, ClCl | 129.0 |
| CC(Br)COCOCS(C)(=O)=O → C=CCOCOCS(C)(=O)=O + hydrogen bromide, Br | 82.2 |
| C=CC(Cl)OCOCS(C)(=O)=O + hydrogen chloride, Cl → C=CCOCOCS(C)(=O)=O + chlorine, ClCl | 131.3 |
| C[Si](C)(C)OC(Cl)Cc1ccccc1 → C[Si](C)(C)OC=Cc1ccccc1 + hydrogen chloride, Cl | 62.2 |
| C=CO[Si](C)(C)C + toluene, Cc1ccccc1 → C[Si](C)(C)OC=Cc1ccccc1 + methane, C | -29.6 |
| C[Si](C)(C)OC1CC=CCC1c1ccccc1 → C[Si](C)(C)OC=Cc1ccccc1 + 1,3-butadiene, C=CC=C | 156.9 |
| C[Si](C)(CCl)OC=Cc1ccccc1 + hydrogen chloride, Cl → C[Si](C)(C)OC=Cc1ccccc1 + chlorine, ClCl | 100.4 |
| CCCc1ccccc1 + NC(O)c1ccccc1 → NC(O)(CCc1ccccc1)c1ccccc1 + methane, C | -34.1 |
| NC(=CCc1ccccc1)c1ccccc1 + water, O → NC(O)(CCc1ccccc1)c1ccccc1 | -41.9 |
| NC(O)(CC(Cl)c1ccccc1)c1ccccc1 + hydrogen chloride, Cl → NC(O)(CCc1ccccc1)c1ccccc1 + chlorine, ClCl | 119.3 |
| NC(O)(c1ccccc1)C(Cl)Cc1ccccc1 + hydrogen chloride, Cl → NC(O)(CCc1ccccc1)c1ccccc1 + chlorine, ClCl | 133.8 |